**Geometry, computed (gas phase, Å, at the energy minimum)**

**O=S(=O)(Nc1ccccc1)c1cc2ccccc2cn1, C15H12N2O2S**

32
O=S(=O)(Nc1ccccc1)c1cc2ccccc2cn1 C15H12N2O2S
H -2.772 4.213 2.164
H 2.337 -2.770 3.048
H -0.495 5.000 1.597
C 1.972 -2.676 2.035
H -0.891 -2.910 0.229
H 3.059 -1.978 -1.109
C 2.389 -2.227 -0.302
H 0.939 3.690 0.077
C -1.830 1.691 0.097
C 1.040 -2.438 -0.574
C 0.158 -2.767 0.452
C -2.158 3.626 1.497
H -3.265 0.098 -0.215
C -2.275 0.464 -0.464
C 0.243 1.332 -1.100
N -1.557 -0.277 -1.271
C -0.056 3.349 0.328
H 1.249 1.606 -1.382
H 3.891 -2.169 1.217
C -0.529 2.138 -0.228
C -0.858 4.074 1.172
O -0.147 -1.052 -3.871
C 2.845 -2.337 1.006
C -2.638 2.454 0.968
S 0.594 -0.877 -2.670
C 0.629 -2.898 1.753
C -0.317 0.182 -1.578
H -0.057 -3.162 2.546
H -0.364 -2.739 -2.040
N 0.556 -2.337 -1.911
O 1.938 -0.405 -2.682
H -3.632 2.104 1.211

Rotational constants (GHz): 0.475, 0.242, 0.200

**O=S(=O)(Nc1ccccc1)c1cc2nncnc2nn1, C11H8N6O2S**

28
O=S(=O)(Nc1ccccc1)c1cc2nncnc2nn1 C11H8N6O2S
C -1.507 2.092 1.302
N -0.808 -1.884 -1.651
O 0.002 0.009 -3.059
H 3.437 -2.544 1.429
C 2.570 -2.404 0.800
H -1.660 -2.265 -1.260
N -2.009 0.215 0.102
O -2.426 -0.508 -2.866
C -1.039 3.911 2.506
H 1.162 -2.754 2.384
N -0.192 4.438 1.558
H 1.728 -1.728 -2.423
C -0.657 2.591 0.310
C 0.345 -2.049 -0.821
H 0.166 2.144 -1.660
N -2.168 0.900 1.189
H -1.146 4.523 3.390
H -0.821 -2.401 0.946
C 1.293 -2.524 1.337
C -1.200 0.668 -0.897
N -1.700 2.787 2.446
N 0.002 3.782 0.465
H 3.717 -2.025 -0.975
S -1.125 -0.421 -2.304
C 1.618 -1.941 -1.371
C -0.486 1.832 -0.857
C 0.177 -2.335 0.531
C 2.727 -2.109 -0.550

Rotational constants (GHz): 0.489, 0.244, 0.201

**O=S(=O)(Nc1ccccc1)c1ccc2cc(S)cnc2c1, C15H12N2O2S2**

33
O=S(=O)(Nc1ccccc1)c1ccc2cc(S)cnc2c1 C15H12N2O2S2
H 3.881 -1.913 1.101
H 5.625 1.632 1.922
C -0.878 1.031 -3.092
H -0.866 0.907 1.495
S -2.658 -1.239 0.861
C -2.345 0.123 -1.411
C -0.908 -1.190 1.050
H -2.459 3.500 -1.400
H 1.783 -3.236 0.761
C 3.278 -1.027 1.256
C -0.295 0.006 1.324
C 3.855 0.188 1.525
C 1.115 0.060 1.394
H -0.163 0.878 -3.888
H -1.114 -1.070 -2.703
C -2.730 1.410 -1.042
N 1.698 1.263 1.665
C 1.200 -2.336 0.908
N -2.905 -1.009 -0.756
H -0.693 -3.301 0.650
O -3.105 -2.570 1.110
H -0.819 3.173 -3.223
C 1.871 -1.118 1.181
C 3.004 1.310 1.723
C -1.416 -0.066 -2.432
H 3.444 2.278 1.938
C -2.166 2.501 -1.691
C -0.167 -2.376 0.840
C -1.245 2.319 -2.718
H -3.456 1.541 -0.255
S 5.604 0.331 1.613
O -3.201 -0.116 1.544
H -2.773 -1.882 -1.248

Rotational constants (GHz): 0.437, 0.166, 0.138